Electron affinities of radicals (calculated, gas phase, 298.15 K, from a machine-learned potential, ±1.8 kJ/mol)

radical: anion | electron affinity (kJ/mol)
[CH2]C#[N+][O-]: [CH2-]C#[N+][O-] | 146.8
C=C[CH]C#[N+][O-]: C=C[CH-]C#[N+][O-] | 159.7
[CH2]C(=O)C#[N+][O-]: [CH2-]C(=O)C#[N+][O-] | 273.5